**Calculated geometry and vibrations (isolated molecules, Å, at the energy minimum)**

C[Si](C)(C)CC(=O)O/N=C\Oc1ccccc1, C12H17NO3Si

34
C[Si](C)(C)CC(=O)O/N=C\Oc1ccccc1
C 4.10 1.34 -1.22
Si 2.95 -0.13 -1.33
C 3.85 -1.64 -1.94
C 2.17 -0.46 0.33
C 1.59 0.27 -2.59
C 0.76 1.42 -2.14
O 0.96 2.58 -2.34
O -0.27 0.93 -1.36
N -1.09 1.96 -0.85
C -1.83 1.49 0.07
O -1.78 0.23 0.53
C -2.79 -0.16 1.39
C -4.12 0.16 1.15
C -5.09 -0.29 2.04
C -4.74 -1.06 3.14
C -3.40 -1.39 3.35
C -2.42 -0.94 2.48
H 4.58 1.53 -2.18
H 3.55 2.24 -0.94
H 4.88 1.17 -0.48
H 3.19 -2.50 -1.99
H 4.26 -1.48 -2.94
H 4.68 -1.89 -1.28
H 1.42 -1.25 0.26
H 1.67 0.43 0.72
H 2.92 -0.77 1.06
H 0.98 -0.62 -2.73
H 2.06 0.54 -3.53
H -2.52 2.18 0.54
H -4.40 0.74 0.27
H -6.13 -0.04 1.86
H -5.50 -1.41 3.82
H -3.12 -1.99 4.20
H -1.38 -1.17 2.63

Vibrational wavenumbers, cm⁻¹: 4, 15, 28, 35, 62, 74, 86, 132, 145, 159, 162, 165, 178, 193, 219, 222, 240, 266, 287, 406, 420, 434, 501, 536, 556, 575, 622, 638, 681, 683, 683, 703, 706, 716, 733, 734, 772, 808, 826, 842, 856, 872, 879, 891, 908, 922, 963, 985, 998, 1005, 1019, 1045, 1083, 1097, 1161, 1165, 1174, 1188, 1241, 1279, 1291, 1294, 1300, 1322, 1350, 1358, 1448, 1455, 1456, 1460, 1469, 1470, 1475, 1492, 1530, 1643, 1646, 1713, 1829, 3027, 3029, 3030, 3066, 3110, 3112, 3113, 3114, 3115, 3117, 3132, 3188, 3194, 3201, 3204, 3210, 3216
Zero-point energy: 707 kJ/mol
Entropy at 298.15 K (vibrations below 60 cm^-1 counted as 60): 602.6 J/(mol K)
Rotational constants (GHz): 0.865, 0.175, 0.155

CP(C)(=O)CC(=O)OCCl, C5H10ClO3P

20
CP(C)(=O)CC(=O)OCCl
C 0.26 2.32 -0.65
P 1.37 0.98 -0.24
C 1.05 0.57 1.48
O 2.79 1.23 -0.56
C 0.73 -0.45 -1.20
C -0.64 -0.87 -0.81
O -1.66 -0.33 -1.14
O -0.61 -1.95 0.03
C -1.86 -2.37 0.52
Cl -2.33 -1.42 1.95
H -0.78 2.04 -0.50
H 0.50 3.18 -0.01
H 0.41 2.60 -1.69
H -0.01 0.40 1.66
H 1.39 1.41 2.09
H 1.61 -0.32 1.75
H 0.73 -0.14 -2.24
H 1.45 -1.26 -1.05
H -2.64 -2.23 -0.22
H -1.74 -3.39 0.83

Vibrational wavenumbers, cm⁻¹: 19, 60, 76, 91, 145, 178, 202, 217, 233, 297, 318, 327, 349, 366, 465, 602, 690, 718, 750, 757, 768, 822, 860, 869, 925, 939, 954, 1029, 1070, 1121, 1200, 1263, 1278, 1300, 1332, 1344, 1378, 1452, 1454, 1458, 1466, 1476, 1485, 1806, 3045, 3048, 3083, 3128, 3139, 3143, 3145, 3149, 3152, 3211
Zero-point energy: 402 kJ/mol
Entropy at 298.15 K (vibrations below 60 cm^-1 counted as 60): 461.1 J/(mol K)
Rotational constants (GHz): 1.780, 0.543, 0.509